Bonds broken and formed, calculated (gas phase, 298.15 K, bond dissociation enthalpies in kcal/mol, from a machine-learned potential, ±0.4 kcal/mol)

CCCCCN + water, O -> ethanol, CCO + CCCN: ΔH 11.6 kcal/mol
  broken: C-C in CCCCCN 88.3, O-H in water, O 118.6
  formed: C-O in ethanol, CCO 93.9, C-H in CCCN 101.4

CCCCF + hydrogen peroxide, OO -> water, O + CC(O)CCF: ΔH -65.9 kcal/mol
  broken: H-C in CCCCF 98.9, O-O in hydrogen peroxide, OO 50.1
  formed: H-O in water, O 118.6, C-O in CC(O)CCF 96.3